Computed conformers of C1CCN[C@H]2SCCC[C@H]2CC1 (isolated molecules, atoms numbered as in the SMILES, hydrogens last, machine-learned potential, ±0.1 kcal/mol)

conformer: shape | ΔE (kcal/mol)
1: N4 on C5 axial; C11 on C10 equatorial | 0.00
2: N4 on C5 axial; C11 on C10 equatorial | 1.82
3: differs in other angles | 5.53
4: differs in other angles | 6.39
5: differs in other angles | 6.60